Distorted molecules: calculated positions (Å) and forces (eV/Å, ±0.009); atoms in the order of the SMILES, hydrogens last

**FC(F)(F)O/C=C/[C@@H]1C[C@@H]1[C@@H]1CO1**

Energy above the relaxed shape: 0.26 eV

atom  x (Å)  y (Å)  z (Å)  Fx (eV/Å)  Fy (eV/Å)  Fz (eV/Å)
F1    -3.62  -2.07  -2.26  0.54       -0.12      -0.36
C2    -3.68  -1.02  -1.45  -1.46      0.88       -1.29
F3    -4.90  -1.05  -0.93  0.05       0.44       0.11
F4    -3.58  0.11   -2.25  -0.01      -1.29      0.97
O5    -2.81  -1.05  -0.47  2.07       0.21       0.17
C6    -1.43  -1.02  -0.90  -2.37      -0.75      -0.33
C7    -0.51  -0.62  -0.08  1.57       0.66       0.57
C8    0.92   -0.67  -0.45  0.58       0.76       0.96
C9    1.97   -0.85  0.64   0.15       0.07       -0.55
C10   1.88   0.49   -0.01  -0.15      -1.07      -1.21
C11   1.36   1.67   0.71   0.88       -0.71      0.53
C12   1.97   2.08   1.99   -0.74      -0.38      -0.68
O13   0.69   1.41   1.92   -0.04      0.07       0.57
H14   -1.25  -1.48  -1.85  -0.07      -0.11      -0.42
H15   -0.77  -0.19  0.86   -0.19      0.13       0.54
H16   1.13   -1.10  -1.41  0.11       -0.08      -0.16
H17   2.83   -1.46  0.42   -0.10      0.00       0.00
H18   1.63   -0.89  1.65   -0.31      -0.14      0.42
H19   2.64   0.68   -0.77  -0.28      0.16       0.33
H20   0.90   2.40   0.10   -0.47      0.88       -0.59
H21   2.76   1.50   2.41   0.25       -0.25      0.10
H22   1.90   3.11   2.26   0.00       0.64       0.31

**CC(C)(C)C(O)(O)CS**

Energy above the relaxed shape: 0.36 eV

atom  x (Å)  y (Å)  z (Å)  Fx (eV/Å)  Fy (eV/Å)  Fz (eV/Å)
C1    -1.03  1.04   1.35   0.19       2.82       0.58
C2    0.07   0.60   0.44   1.04       0.23       -1.30
C3    0.41   1.76   -0.54  2.49       -0.47      1.78
C4    1.34   0.24   1.28   -1.45      -0.55      -1.57
C5    -0.44  -0.61  -0.38  1.73       -0.02      0.15
O6    -1.48  -0.17  -1.15  -1.12      -0.06      -0.85
O7    -0.82  -1.62  0.51   -0.28      -0.91      0.12
C8    0.69   -1.24  -1.27  -1.47      -0.28      0.63
S9    0.02   -2.52  -2.39  0.01       -0.17      0.64
H10   -1.26  0.34   2.11   -0.21      -0.86      0.85
H11   -0.69  1.99   1.87   -0.40      -1.14      -0.43
H12   -1.95  1.33   0.84   0.05       -0.24      -0.22
H13   -0.38  2.05   -1.13  -1.88      0.54       -1.12
H14   0.76   2.61   0.06   -0.27      0.00       -0.07
H15   1.28   1.57   -1.20  -0.35      -0.35      0.25
H16   1.13   -0.65  1.86   -0.05      -0.41      0.45
H17   1.59   1.04   1.91   0.29       1.09       0.92
H18   2.17   0.03   0.63   0.50       -0.07      -0.31
H19   -1.70  -0.88  -1.78  0.19       0.30       0.29
H20   -1.67  -1.37  0.89   0.07       0.05       -0.08
H21   1.43   -1.64  -0.60  0.44       -0.29      -0.01
H22   1.10   -0.49  -1.91  0.31       0.40       -0.30
H23   -0.40  -3.37  -1.41  0.19       0.41       -0.40